## Electron affinities of radicals, computed (isolated molecules, 298.15 K, machine-learned potential, ±1.9 kJ/mol)

| radical | anion | electron affinity (kJ/mol) |
| --- | --- | --- |
| [O]C=C(CO)C1CC1 | [O-]C=C(CO)C1CC1 | 199 |
| [O]CC(=CF)C1CC1 | [O-]CC(=CF)C1CC1 | 207 |
| [O]CC=C(F)C1CC1 | [O-]CC=C(F)C1CC1 | 205 |
| [S]C(=CCl)C1CC1 | [S-]C(=CCl)C1CC1 | 232 |
| C=C[CH]C(=O)C1CC1 | C=C[CH-]C(=O)C1CC1 | 178 |
| C=CCC(=O)[C]1CC1 | C=CCC(=O)[C-]1CC1 | 176 |
| CC#CC(=O)[C]1CC1 | CC#CC(=O)[C-]1CC1 | 183 |
| [CH2]C(=O)NC(=O)C1CC1 | [CH2-]C(=O)NC(=O)C1CC1 | 197 |
| CC(=O)[N]C(=O)C1CC1 | CC(=O)[N-]C(=O)C1CC1 | 329 |
| CC(=O)NC(=O)[C]1CC1 | CC(=O)NC(=O)[C-]1CC1 | 206 |
| [CH2]C(=O)OC(=O)C1CC1 | [CH2-]C(=O)OC(=O)C1CC1 | 238 |
| CC(=O)OC(=O)[C]1CC1 | CC(=O)OC(=O)[C-]1CC1 | 222 |
| CC(C)(C)C(=O)[C]1CC1 | CC(C)(C)C(=O)[C-]1CC1 | 169 |
| C[C](C)C(=O)C1CC1 | C[C-](C)C(=O)C1CC1 | 140 |
| CC(C)C(=O)[C]1CC1 | CC(C)C(=O)[C-]1CC1 | 169 |
| CN(C)C(=O)[C]1CC1 | CN(C)C(=O)[C-]1CC1 | 143 |
| CP(C)C(=O)[C]1CC1 | CP(C)C(=O)[C-]1CC1 | 196 |